Enthalpies of homolysis (computed, gas phase, 298.15 K, from a machine-learned potential, ±3 kJ/mol):

**CC(C)(C)C(NC(=O)c1ccccc1)C(F)(F)F**

| bond | radicals formed | enthalpy of homolysis (kJ/mol) |
| --- | --- | --- |
| C-C | methyl radical ([CH3]) + C[C](C)C(NC(=O)c1ccccc1)C(F)(F)F | 359.3 |
| C-C | tert-butyl radical (C[C](C)C) + O=C(N[CH]C(F)(F)F)c1ccccc1 | 330.7 |
| C-N | CC(C)(C)[CH]C(F)(F)F + [NH]C(=O)c1ccccc1 | 389.8 |
| C-N | CC(C)(C)C([NH])C(F)(F)F + O=[C]c1ccccc1 | 406.3 |
| C-C | CC(C)(C)C(N[C]=O)C(F)(F)F + phenyl radical ([c]1ccccc1) | 428.3 |
| C-C | CC(C)(C)[CH]NC(=O)c1ccccc1 + F[C](F)F | 376.6 |
| C-F | CC(C)(C)C(NC(=O)c1ccccc1)[C](F)F + fluorine atom ([F]) | 524.1 |
| C-H | [CH2]C(C)(C)C(NC(=O)c1ccccc1)C(F)(F)F + hydrogen atom ([H]) | 425.8 |
| C-H | CC(C)(C)[C](NC(=O)c1ccccc1)C(F)(F)F + hydrogen atom ([H]) | 415.6 |
| N-H | CC(C)(C)C([N]C(=O)c1ccccc1)C(F)(F)F + hydrogen atom ([H]) | 448.5 |
| C-H | CC(C)(C)C(NC(=O)c1[c]cccc1)C(F)(F)F + hydrogen atom ([H]) | 463.4 |
| C-H | CC(C)(C)C(NC(=O)c1c[c]ccc1)C(F)(F)F + hydrogen atom ([H]) | 472.3 |
| C-H | CC(C)(C)C(NC(=O)c1cc[c]cc1)C(F)(F)F + hydrogen atom ([H]) | 472.5 |

**CC(C)(C)C(NC(=O)c1ccccc1)C(N)=O**

| bond | radicals formed | enthalpy of homolysis (kJ/mol) |
| --- | --- | --- |
| C-C | methyl radical ([CH3]) + C[C](C)C(NC(=O)c1ccccc1)C(N)=O | 361.4 |
| C-C | tert-butyl radical (C[C](C)C) + NC(=O)[CH]NC(=O)c1ccccc1 | 297.9 |
| C-N | CC(C)(C)[CH]C(N)=O + [NH]C(=O)c1ccccc1 | 383.6 |
| C-N | CC(C)(C)C([NH])C(N)=O + O=[C]c1ccccc1 | 405.3 |
| C-C | CC(C)(C)C(N[C]=O)C(N)=O + phenyl radical ([c]1ccccc1) | 427.6 |
| C-C | CC(C)(C)[CH]NC(=O)c1ccccc1 + N[C]=O | 342.7 |
| C-N | CC(C)(C)C([C]=O)NC(=O)c1ccccc1 + amino radical ([NH2]) | 418.1 |
| C-H | [CH2]C(C)(C)C(NC(=O)c1ccccc1)C(N)=O + hydrogen atom ([H]) | 422.6 |
| C-H | CC(C)(C)[C](NC(=O)c1ccccc1)C(N)=O + hydrogen atom ([H]) | 389.9 |
| N-H | CC(C)(C)C([N]C(=O)c1ccccc1)C(N)=O + hydrogen atom ([H]) | 444.3 |
| C-H | CC(C)(C)C(NC(=O)c1[c]cccc1)C(N)=O + hydrogen atom ([H]) | 464.1 |
| C-H | CC(C)(C)C(NC(=O)c1c[c]ccc1)C(N)=O + hydrogen atom ([H]) | 472.4 |
| C-H | CC(C)(C)C(NC(=O)c1cc[c]cc1)C(N)=O + hydrogen atom ([H]) | 472.6 |
| N-H | CC(C)(C)C(NC(=O)c1ccccc1)C([NH])=O + hydrogen atom ([H]) | 475.4 |

**CC(C)(C)C(NC(=O)c1ccccc1)S(C)(=O)=O**

| bond | radicals formed | enthalpy of homolysis (kJ/mol) |
| --- | --- | --- |
| C-C | methyl radical ([CH3]) + C[C](C)C(NC(=O)c1ccccc1)S(C)(=O)=O | 353.4 |
| C-C | tert-butyl radical (C[C](C)C) + CS(=O)(=O)[CH]NC(=O)c1ccccc1 | 331.0 |
| C-N | CC(C)(C)[CH]S(C)(=O)=O + [NH]C(=O)c1ccccc1 | 400.4 |
| C-N | CC(C)(C)C([NH])S(C)(=O)=O + O=[C]c1ccccc1 | 412.4 |
| C-C | CC(C)(C)C(N[C]=O)S(C)(=O)=O + phenyl radical ([c]1ccccc1) | 431.9 |
| C-S | CC(C)(C)[CH]NC(=O)c1ccccc1 + C[S](=O)=O | 272.7 |
| C-S | CC(C)(C)C(NC(=O)c1ccccc1)[S](=O)=O + methyl radical ([CH3]) | 297.2 |
| C-H | [CH2]C(C)(C)C(NC(=O)c1ccccc1)S(C)(=O)=O + hydrogen atom ([H]) | 427.4 |
| C-H | CC(C)(C)[C](NC(=O)c1ccccc1)S(C)(=O)=O + hydrogen atom ([H]) | 405.4 |
| N-H | CC(C)(C)C([N]C(=O)c1ccccc1)S(C)(=O)=O + hydrogen atom ([H]) | 450.6 |
| C-H | CC(C)(C)C(NC(=O)c1[c]cccc1)S(C)(=O)=O + hydrogen atom ([H]) | 465.0 |
| C-H | CC(C)(C)C(NC(=O)c1c[c]ccc1)S(C)(=O)=O + hydrogen atom ([H]) | 472.5 |
| C-H | CC(C)(C)C(NC(=O)c1cc[c]cc1)S(C)(=O)=O + hydrogen atom ([H]) | 472.6 |
| C-H | [CH2]S(=O)(=O)C(NC(=O)c1ccccc1)C(C)(C)C + hydrogen atom ([H]) | 436.8 |